Calculated positions (Å), relaxed molecules. Atoms in the order of the SMILES, hydrogens last

atom  x (Å)   y (Å)   z (Å)
C1    2.658   1.200   0.044
C2    1.933   0.014   0.671
C3    2.751   -0.554  1.823
C4    1.646   -1.085  -0.350
C5    0.685   -0.686  -1.455
F6    0.561   -1.788  -2.310
C7    -0.672  -0.294  -0.954
C8    -1.097  1.029   -0.998
C9    -2.331  1.405   -0.481
C10   -3.179  0.450   0.081
N11   -4.398  0.825   0.649
C12   -2.759  -0.882  0.119
C13   -1.521  -1.245  -0.388
H14   2.070   1.679   -0.738
H15   2.882   1.955   0.797
H16   3.603   0.877   -0.397
H17   0.976   0.363   1.070
H18   2.230   -1.379  2.308
H19   2.949   0.210   2.575
H20   3.712   -0.927  1.466
H21   2.583   -1.410  -0.812
H22   1.218   -1.953  0.159
H23   1.099   0.123   -2.058
H24   -0.458  1.782   -1.441
H25   -2.642  2.442   -0.516
H26   -5.083  0.089   0.674
H27   -4.788  1.671   0.268
H28   -3.407  -1.632  0.552
H29   -1.217  -2.282  -0.359

Bonds of each atom but hydrogen, with their lengths:
C1: C2 1.525, H14 1.089, H15 1.090, H16 1.092
C2: C1 1.525, C3 1.523, C4 1.527, H17 1.094
C3: C2 1.523, H18 1.090, H19 1.090, H20 1.091
C4: C2 1.527, C5 1.518, H21 1.094, H22 1.093
C5: C4 1.518, F6 1.400, C7 1.499, H23 1.091
F6: C5 1.400
C7: C5 1.499, C8 1.390, C13 1.395
C8: C7 1.390, C9 1.390, H24 1.082
C9: C8 1.390, C10 1.395, H25 1.083
C10: C9 1.395, N11 1.396, C12 1.397
N11: C10 1.396, H26 1.006, H27 1.006
C12: C10 1.397, C13 1.386, H28 1.082
C13: C7 1.395, C12 1.386, H29 1.081

Aromatic bonds: C7:C8, C7:C13, C8:C9, C9:C10, C10:C12, C12:C13

SMILES: CC(C)C[C@@H](F)c1ccc(N)cc1

atom  x (Å)   y (Å)   z (Å)
C1    -2.527  -0.957  -2.041
C2    -2.190  -1.096  -0.892
C3    -1.767  -1.224  0.499
C4    -1.054  0.040   0.989
C5    -0.732  -0.055  2.464
O6    -0.914  -1.040  3.136
C7    0.220   0.334   0.233
C8    1.331   -0.496  0.388
C9    2.507   -0.257  -0.311
C10   2.553   0.830   -1.165
F11   3.687   1.073   -1.842
C12   1.476   1.677   -1.344
C13   0.308   1.419   -0.637
H14   -2.826  -0.850  -3.054
H15   -2.630  -1.420  1.136
H16   -1.101  -2.080  0.609
H17   -1.721  0.900   0.869
H18   -0.285  0.855   2.900
H19   1.280   -1.344  1.061
H20   3.374   -0.890  -0.200
H21   1.557   2.512   -2.024
H22   -0.549  2.065   -0.772

Bonds of each atom but hydrogen, with their lengths:
C1: C2 1.205, H14 1.062
C2: C1 1.205, C3 1.460
C3: C2 1.460, C4 1.532, H15 1.090, H16 1.090
C4: C3 1.532, C5 1.513, C7 1.510, H17 1.095
C5: C4 1.513, O6 1.206, H18 1.104
O6: C5 1.206
C7: C4 1.510, C8 1.395, C13 1.394
C8: C7 1.395, C9 1.389, H19 1.084
C9: C8 1.389, C10 1.383, H20 1.079
C10: C9 1.383, F11 1.343, C12 1.382
F11: C10 1.343
C12: C10 1.382, C13 1.389, H21 1.080
C13: C7 1.394, C12 1.389, H22 1.082

Double bond: C5=O6
Triple bond: C1#C2
Aromatic bonds: C7:C8, C7:C13, C8:C9, C9:C10, C10:C12, C12:C13

SMILES: C#CC[C@@H](C=O)c1ccc(F)cc1